One bond to hydrogen stretched or pressed, calculated positions (Å) and forces (eV/Å, ±0.009). Atoms in the order of the SMILES, hydrogens last

| molecule | bond | relaxed length (Å) | length (Å) | force on H, away from its neighbour (eV/Å) | energy above the relaxed shape (eV) |
| --- | --- | --- | --- | --- | --- |
| COC[C@@H]1C=C[C@H](c2ccc([N+](=O)[O-])cc2)C=C1 | C1–H21 | 1.094 | 1.006 | 3.625 | 0.146 |

# COC[C@@H]1C=C[C@H](c2ccc([N+](=O)[O-])cc2)C=C1

33
positions, forces
C -1.410 -3.379 -0.591 -1.840 2.734 -0.751
O -0.547 -2.300 -0.865 0.047 0.147 -0.021
C 0.290 -2.572 -1.964 -0.020 -0.024 0.029
C 1.201 -1.375 -2.216 0.001 -0.010 -0.003
C 2.115 -1.130 -1.054 0.004 -0.005 -0.008
C 2.176 0.019 -0.385 0.004 0.000 0.011
C 1.314 1.212 -0.690 -0.007 0.008 0.000
C 0.433 1.541 0.503 0.004 -0.018 0.014
C 0.542 2.762 1.164 0.009 -0.020 -0.040
C -0.267 3.058 2.253 -0.032 -0.015 0.038
C -1.185 2.107 2.668 0.020 0.012 -0.021
N -2.046 2.409 3.816 -0.021 -0.019 -0.005
O -1.910 3.496 4.358 0.008 0.018 0.010
O -2.851 1.556 4.162 0.010 0.001 -0.004
C -1.318 0.880 2.032 -0.002 0.003 0.020
C -0.501 0.600 0.947 -0.012 0.013 -0.007
C 0.467 0.996 -1.913 0.010 -0.039 -0.013
C 0.409 -0.156 -2.580 0.022 0.041 0.028
H -2.063 -3.587 -1.445 -0.055 0.062 -0.009
H -2.019 -3.102 0.264 -0.053 0.066 -0.010
H -0.890 -4.212 -0.372 1.898 -2.986 0.791
H 0.895 -3.465 -1.761 0.013 0.005 -0.022
H -0.317 -2.772 -2.857 0.004 0.002 0.001
H 1.811 -1.663 -3.082 0.001 0.004 0.006
H 2.753 -1.954 -0.756 0.002 0.002 0.000
H 2.858 0.119 0.451 -0.009 0.001 -0.008
H 1.960 2.080 -0.858 0.000 -0.001 -0.001
H 1.264 3.492 0.823 0.006 0.007 0.002
H -0.197 3.998 2.777 -0.002 0.008 0.002
H -2.048 0.172 2.392 0.006 -0.002 -0.005
H -0.584 -0.349 0.433 0.005 0.006 0.000
H -0.141 1.832 -2.233 -0.005 0.008 0.002
H -0.245 -0.239 -3.439 -0.017 -0.006 -0.022